Calculated enthalpies of homolysis of O=C1CCCN1Cl (gas phase, 298.15 K, from a machine-learned potential, ±0.4 kcal/mol):

bond: radicals formed; enthalpy of homolysis (kcal/mol)
C-H: O=C1C[CH]CN1Cl + [H] (hydrogen atom); 98.9
C-H: O=C1[CH]CCN1Cl + [H] (hydrogen atom); 95.1
C-H: O=C1CC[CH]N1Cl + [H] (hydrogen atom); 94.7
Cl-N: O=C1CCC[N]1 + [Cl] (chlorine atom); 63.9